Vibrations of N#C[C@H](CCCl)CC(=O)O, C6H8ClNO2 (calculated, gas phase, harmonic):

Frequencies (harmonic, cm-1): 36, 48, 58, 93, 148, 158, 232, 280, 295, 398, 459, 529, 545, 604, 644, 664, 698, 786, 872, 892, 962, 1004, 1067, 1103, 1113, 1164, 1192, 1222, 1246, 1295, 1327, 1343, 1386, 1398, 1432, 1467, 1482, 1498, 1825, 2292, 3040, 3060, 3085, 3092, 3102, 3116, 3158, 3768
Zero-point energy: 362.9 kJ/mol
Entropy at 298.15 K (vibrations below 60 cm^-1 counted as 60): 437.7 J/(mol K)
Rotational constants (GHz): 1.962, 0.544, 0.511